Effects of one substituent (computed, isolated molecules, 298.15 K, ±0.02 eV)

Bond dissociation enthalpy

substituent,molecule,product,bond dissociation enthalpy (eV)
methylthio,CSCNC(=O)C(N)[N+](=O)[O-],CSC[N]C(=O)C(N)[N+](=O)[O-] + [H],4.625
mercapto,NC(C(=O)NCS)[N+](=O)[O-],NC(C(=O)[N]CS)[N+](=O)[O-] + [H],4.690
H,CNC(=O)C(N)[N+](=O)[O-],C[N]C(=O)C(N)[N+](=O)[O-] + [H],4.695
ethyl,CCCNC(=O)C(N)[N+](=O)[O-],CCC[N]C(=O)C(N)[N+](=O)[O-] + [H],4.704
methyl,CCNC(=O)C(N)[N+](=O)[O-],CC[N]C(=O)C(N)[N+](=O)[O-] + [H],4.714
aminomethyl,NCCNC(=O)C(N)[N+](=O)[O-],NCC[N]C(=O)C(N)[N+](=O)[O-] + [H],4.730
vinyl,C=CCNC(=O)C(N)[N+](=O)[O-],C=CC[N]C(=O)C(N)[N+](=O)[O-] + [H],4.741
tert-butyl,CC(C)(C)CNC(=O)C(N)[N+](=O)[O-],CC(C)(C)C[N]C(=O)C(N)[N+](=O)[O-] + [H],4.744
dimethylamino,CN(C)CNC(=O)C(N)[N+](=O)[O-],CN(C)C[N]C(=O)C(N)[N+](=O)[O-] + [H],4.751
cyclopropyl,NC(C(=O)NCC1CC1)[N+](=O)[O-],NC(C(=O)[N]CC1CC1)[N+](=O)[O-] + [H],4.751
isopropyl,CC(C)CNC(=O)C(N)[N+](=O)[O-],CC(C)C[N]C(=O)C(N)[N+](=O)[O-] + [H],4.756
amino,NCNC(=O)C(N)[N+](=O)[O-],NC[N]C(=O)C(N)[N+](=O)[O-] + [H],4.758
phenyl,NC(C(=O)NCc1ccccc1)[N+](=O)[O-],NC(C(=O)[N]Cc1ccccc1)[N+](=O)[O-] + [H],4.763
cyano,N#CCNC(=O)C(N)[N+](=O)[O-],N#CC[N]C(=O)C(N)[N+](=O)[O-] + [H],4.769
ethynyl,C#CCNC(=O)C(N)[N+](=O)[O-],C#CC[N]C(=O)C(N)[N+](=O)[O-] + [H],4.773
carbamoyl,NC(=O)CNC(=O)C(N)[N+](=O)[O-],NC(=O)C[N]C(=O)C(N)[N+](=O)[O-] + [H],4.775
hydroxymethyl,NC(C(=O)NCCO)[N+](=O)[O-],NC(C(=O)[N]CCO)[N+](=O)[O-] + [H],4.783
acetamido,CC(=O)NCNC(=O)C(N)[N+](=O)[O-],CC(=O)NC[N]C(=O)C(N)[N+](=O)[O-] + [H],4.785
propargyl,C#CCCNC(=O)C(N)[N+](=O)[O-],C#CCC[N]C(=O)C(N)[N+](=O)[O-] + [H],4.786
trifluoromethyl,NC(C(=O)NCC(F)(F)F)[N+](=O)[O-],NC(C(=O)[N]CC(F)(F)F)[N+](=O)[O-] + [H],4.789
benzyl,NC(C(=O)NCCc1ccccc1)[N+](=O)[O-],NC(C(=O)[N]CCc1ccccc1)[N+](=O)[O-] + [H],4.793
methoxycarbonyl,COC(=O)CNC(=O)C(N)[N+](=O)[O-],COC(=O)C[N]C(=O)C(N)[N+](=O)[O-] + [H],4.797
fluoro,NC(C(=O)NCF)[N+](=O)[O-],NC(C(=O)[N]CF)[N+](=O)[O-] + [H],4.801
carboxy,NC(C(=O)NCC(=O)O)[N+](=O)[O-],NC(C(=O)[N]CC(=O)O)[N+](=O)[O-] + [H],4.811
formyl,NC(C(=O)NCC=O)[N+](=O)[O-],NC(C(=O)[N]CC=O)[N+](=O)[O-] + [H],4.817
methoxy,COCNC(=O)C(N)[N+](=O)[O-],COC[N]C(=O)C(N)[N+](=O)[O-] + [H],4.818
hydroxy,NC(C(=O)NCO)[N+](=O)[O-],NC(C(=O)[N]CO)[N+](=O)[O-] + [H],4.821
chloro,NC(C(=O)NCCl)[N+](=O)[O-],NC(C(=O)[N]CCl)[N+](=O)[O-] + [H],4.822
acetyl,CC(=O)CNC(=O)C(N)[N+](=O)[O-],CC(=O)C[N]C(=O)C(N)[N+](=O)[O-] + [H],4.863
bromo,NC(C(=O)NCBr)[N+](=O)[O-],NC(C(=O)[N]CBr)[N+](=O)[O-] + [H],4.886
nitro,NC(C(=O)NC[N+](=O)[O-])[N+](=O)[O-],NC(C(=O)[N]C[N+](=O)[O-])[N+](=O)[O-] + [H],4.899
methylsulfonyl,CS(=O)(=O)CNC(=O)C(N)[N+](=O)[O-],CS(=O)(=O)C[N]C(=O)C(N)[N+](=O)[O-] + [H],4.900
acetoxy,CC(=O)OCNC(=O)C(N)[N+](=O)[O-],CC(=O)OC[N]C(=O)C(N)[N+](=O)[O-] + [H],4.908

substituent,molecule,product,bond dissociation enthalpy (eV)
carboxy,C=C(C)CC(N)(O)C(=O)O,C=C(C)C[C](N)C(=O)O + [OH],3.437
cyclopropyl,C=C(C)CC(N)(O)C1CC1,C=C(C)C[C](N)C1CC1 + [OH],4.049
2-hydroxyethyl,C=C(C)CC(N)(O)CCO,C=C(C)C[C](N)CCO + [OH],4.060
H,C=C(C)CC(N)O,C=C(C)C[CH]N + [OH],4.084
methoxymethyl,C=C(C)CC(N)(O)COC,C=C(C)C[C](N)COC + [OH],4.101
bromo,C=C(C)CC(N)(O)Br,C=C(C)C[C](N)Br + [OH],4.118

Oxime formation with NO

substituent,molecule,product,reaction enthalpy (eV)
hydroxymethyl,C[Si](C)(C)CC(=O)CC(O)CO,C[Si](C)(C)CC(CC(O)CO)=NO + O,-0.422
H,C[Si](C)(C)CC(=O)CCO,C[Si](C)(C)CC(CCO)=NO + O,-0.419
vinyl,C=CC(O)CC(=O)C[Si](C)(C)C,C=CC(O)CC(C[Si](C)(C)C)=NO + O,-0.415
trifluoromethyl,C[Si](C)(C)CC(=O)CC(O)C(F)(F)F,C[Si](C)(C)CC(CC(O)C(F)(F)F)=NO + O,-0.393
chloromethyl,C[Si](C)(C)CC(=O)CC(O)CCl,C[Si](C)(C)CC(CC(O)CCl)=NO + O,-0.353
benzyl,C[Si](C)(C)CC(=O)CC(O)Cc1ccccc1,C[Si](C)(C)CC(CC(O)Cc1ccccc1)=NO + O,-0.294